**Calculated conformers (isolated molecules, atoms numbered as in the SMILES, hydrogens last, ±0.1 kcal/mol)**

CC(=O)[C@@]12CCN[C@@]1(F)[C@@H](N)[C@@H]([C@@H](CO)c1ccccc1)CC2:

conformer: shape, ΔE (kcal/mol)
1: C1-C2-C4-C5 -46°; C8-C10-N11-H33 73°; C10-C12-C13-C14 -180°; C12-C13-C14-O15 178°; C13-C14-O15-H39 -54°; C2 on C4 axial; C5 on C4 equatorial; N7 on C8 equatorial; F9 on C8 axial; N11 on C10 axial; C13 on C12 equatorial, 0.00
2: C1-C2-C4-C5 -46°; C8-C10-N11-H33 93°; C10-C12-C13-C14 -177°; C12-C13-C14-O15 59°; C13-C14-O15-H39 66°; C2 on C4 axial; C5 on C4 equatorial; N7 on C8 equatorial; F9 on C8 axial; N11 on C10 axial; C13 on C12 equatorial, 0.75
3: C1-C2-C4-C5 -53°; C8-C10-N11-H33 -62°; C10-C12-C13-C14 -172°; C12-C13-C14-O15 -178°; C13-C14-O15-H39 177°; C2 on C4 axial; C5 on C4 equatorial; N7 on C8 equatorial; F9 on C8 axial; N11 on C10 axial; C13 on C12 equatorial, 0.99
4: C1-C2-C4-C5 103°; C8-C10-N11-H33 -161°; C10-C12-C13-C14 -172°; C12-C13-C14-O15 -178°; C13-C14-O15-H39 -57°; C2 on C4 axial; C5 on C4 equatorial; N7 on C8 equatorial; F9 on C8 axial; N11 on C10 axial; C13 on C12 equatorial; hydrogen bond N7-H···O3 2.26 Å, 2.46
5: C1-C2-C4-C5 102°; C8-C10-N11-H33 -157°; C10-C12-C13-C14 -179°; C12-C13-C14-O15 52°; C13-C14-O15-H39 169°; C2 on C4 axial; C5 on C4 equatorial; N7 on C8 equatorial; F9 on C8 axial; N11 on C10 axial; C13 on C12 equatorial; hydrogen bond N7-H···O3 2.27 Å, 3.77

CC(=O)[C@@]12CCN[C@@]1(F)[C@@H](N)[C@@H]([C@H](CO)c1ccccc1)CC2:

1: C1-C2-C4-C5 -52°; C8-C10-N11-H33 -68°; C10-C12-C13-C14 -48°; C12-C13-C14-O15 -58°; C13-C14-O15-H39 -64°; C2 on C4 axial; C5 on C4 equatorial; N7 on C8 equatorial; F9 on C8 axial; N11 on C10 axial; C13 on C12 equatorial, 0.00
2: C1-C2-C4-C5 133°; C8-C10-N11-H33 -46°; C10-C12-C13-C14 -54°; C12-C13-C14-O15 79°; C13-C14-O15-H39 176°; C2 on C4 axial; C5 on C4 equatorial; N7 on C8 equatorial; F9 on C8 axial; N11 on C10 axial; C13 on C12 equatorial; hydrogen bond N11-H···O15 2.19 Å, 1.62
3: C1-C2-C4-C5 88°; C8-C10-N11-H33 9°; C10-C12-C13-C14 94°; C12-C13-C14-O15 -59°; C13-C14-O15-H39 10°; C2 on C4 axial; C5 on C4 equatorial; N7 on C8 equatorial; F9 on C8 axial; N11 on C10 axial; C13 on C12 equatorial; hydrogen bond N11-H···O3 1.95 Å; hydrogen bond O15-H···N11 1.78 Å, 2.41
4: C1-C2-C4-C5 105°; C8-C10-N11-H33 -168°; C10-C12-C13-C14 -54°; C12-C13-C14-O15 177°; C13-C14-O15-H39 55°; C2 on C4 axial; C5 on C4 equatorial; N7 on C8 equatorial; F9 on C8 axial; N11 on C10 axial; C13 on C12 equatorial; hydrogen bond N7-H···O3 2.22 Å, 2.58
5: C1-C2-C4-C5 104°; C8-C10-N11-H33 -158°; C10-C12-C13-C14 -54°; C12-C13-C14-O15 80°; C13-C14-O15-H39 180°; C2 on C4 axial; C5 on C4 equatorial; N7 on C8 equatorial; F9 on C8 axial; N11 on C10 axial; C13 on C12 equatorial; hydrogen bond N7-H···O3 2.24 Å; hydrogen bond N11-H···O15 2.19 Å, 2.76

CC(=O)[C@@]12CCN[C@@]1(F)[C@@H](N)[C@H]([C@H](CO)c1ccccc1)CC2:

1: C1-C2-C4-C5 55°; C8-C10-N11-H33 54°; C10-C12-C13-C14 73°; C12-C13-C14-O15 -71°; C13-C14-O15-H39 59°; hydrogen bond N11-H···O3 2.00 Å; hydrogen bond O15-H···N11 1.80 Å, 0.00
2: C1-C2-C4-C5 83°; C8-C10-N11-H33 -165°; C10-C12-C13-C14 -168°; C12-C13-C14-O15 -56°; C13-C14-O15-H39 -71°; hydrogen bond N7-H···N11 2.22 Å; hydrogen bond N11-H···O3 2.12 Å, 2.27
3: C1-C2-C4-C5 -34°; C8-C10-N11-H33 87°; C10-C12-C13-C14 -179°; C12-C13-C14-O15 -178°; C13-C14-O15-H39 56°, 2.79
4: C1-C2-C4-C5 -40°; C8-C10-N11-H33 163°; C10-C12-C13-C14 50°; C12-C13-C14-O15 56°; C13-C14-O15-H39 164°; hydrogen bond N11-H···O15 2.15 Å, 2.97

C=C[C@@H]1C[C@@H]1c1ccncc1:

1: C1-C2-C3-C4 -147°; C4-C5-C6-C7 29°, 0.00
2: C1-C2-C3-C4 -147°; C4-C5-C6-C7 -142°, 0.06
3: C1-C2-C3-C4 -25°; C4-C5-C6-C7 -11°, 0.76

COCCO:

1: C1-O2-C3-C4 176°; O2-C3-C4-O5 -61°; C3-C4-O5-H13 52°, 0.00
2: C1-O2-C3-C4 -82°; O2-C3-C4-O5 -57°; C3-C4-O5-H13 43°, 1.38
3: C1-O2-C3-C4 179°; O2-C3-C4-O5 180°; C3-C4-O5-H13 180°, 2.62
4: C1-O2-C3-C4 178°; O2-C3-C4-O5 179°; C3-C4-O5-H13 -72°, 2.70
5: C1-O2-C3-C4 -86°; O2-C3-C4-O5 73°; C3-C4-O5-H13 -175°, 3.30

13
COCCO conformer 1, 0.00 kcal/mol
C 1.88 0.56 -0.04
O 0.48 0.68 0.09
C -0.19 -0.48 -0.36
C -1.66 -0.28 -0.08
O -1.90 -0.11 1.30
H 2.26 -0.28 0.55
H 2.17 0.41 -1.08
H 2.32 1.48 0.33
H 0.18 -1.36 0.18
H -0.02 -0.64 -1.43
H -2.22 -1.15 -0.40
H -2.01 0.59 -0.65
H -1.29 0.58 1.60

13
COCCO conformer 2, 1.38 kcal/mol
C -1.47 0.31 -0.89
O -0.46 1.01 -0.19
C 0.81 0.39 -0.28
C 0.94 -0.73 0.72
O 0.73 -0.25 2.04
H -1.61 -0.70 -0.50
H -2.39 0.87 -0.76
H -1.23 0.25 -1.95
H 1.54 1.16 -0.06
H 0.98 0.02 -1.30
H 1.95 -1.14 0.69
H 0.24 -1.54 0.49
H -0.03 0.34 1.99

13
COCCO conformer 3, 2.62 kcal/mol
C -1.23 -1.28 1.24
O -0.86 -0.04 0.68
C 0.27 -0.16 -0.16
C 0.56 1.21 -0.72
O 1.70 1.08 -1.55
H -0.41 -1.69 1.85
H -2.10 -1.11 1.86
H -1.48 -2.01 0.46
H 0.08 -0.86 -0.98
H 1.13 -0.52 0.41
H 0.74 1.90 0.11
H -0.31 1.56 -1.28
H 1.91 1.93 -1.92

13
COCCO conformer 4, 2.70 kcal/mol
C -0.39 2.05 -0.40
O 0.10 1.01 0.42
C -0.01 -0.25 -0.21
C 0.58 -1.29 0.71
O 0.48 -2.59 0.15
H -0.27 2.97 0.15
H 0.17 2.11 -1.33
H -1.45 1.90 -0.63
H -1.07 -0.48 -0.41
H 0.52 -0.25 -1.17
H 0.10 -1.23 1.69
H 1.64 -1.09 0.85
H -0.43 -2.86 0.19

O=[N+]([O-])[C@@H](O)Cn1cccc1/C=C/c1nccs1:

1: O1-N2-C4-O5 165°; N2-C4-O5-H20 57°; N2-C4-C6-N7 -66°; C4-C6-N7-C8 90°; C10-C11-C12-C13 5°, 0.00
2: O1-N2-C4-O5 -24°; N2-C4-O5-H20 58°; N2-C4-C6-N7 -69°; C4-C6-N7-C8 -82°; C10-C11-C12-C13 14°, 0.34
3: O1-N2-C4-O5 165°; N2-C4-O5-H20 55°; N2-C4-C6-N7 -62°; C4-C6-N7-C8 92°; C10-C11-C12-C13 -12°, 0.35
4: O1-N2-C4-O5 159°; N2-C4-O5-H20 35°; N2-C4-C6-N7 176°; C4-C6-N7-C8 96°; C10-C11-C12-C13 -3°; hydrogen bond O5-H···O3 2.10 Å, 1.69